## Bonds broken and formed, computed (gas phase, 298.15 K, bond dissociation enthalpies in kJ/mol, from a machine-learned potential, ±2 kJ/mol)

COc1ccoc1C(C)C + [H][H] -> COc1ccoc1 + CCC: ΔH -23.0 kJ/mol
  broken: C-C in COc1ccoc1C(C)C 458.4, H-H in [H][H] 435.4
  formed: C-H in COc1ccoc1 505.0, C-H in CCC 411.8